One bond to hydrogen stretched or pressed: computed positions (Å) and forces (eV/Å, ±0.009); atoms in the order of the SMILES, hydrogens last

molecule,bond,relaxed length (Å),length (Å),"force on H, away from its neighbour (eV/Å)",energy above the relaxed shape (eV)
CC#C/C=C/C=C\OC(C)=O,C6–H17,1.082,1.406,-4.771,1.045
C=C[C@@H](Br)O/C=C/c1ccc(C(F)(F)F)cc1,C2–H20,1.082,1.299,-4.198,0.556
CC(=O)OCCCC1CCC1,C10–H24,1.088,1.195,-2.644,0.160
COC(=O)[C@@H]1C[C@H]1/C=C/N(C)C,C1–H14,1.083,1.409,-4.667,1.021
C=C[C@@H](OC/C=C/[C@H]1CO1)[C@H]1CO1,C8–H22,1.085,0.998,3.765,0.149
CO[C@@H](F)Cc1ccc(C)cc1,C1–H13,1.088,1.415,-4.451,0.986

## CC#C/C=C/C=C\OC(C)=O

21
positions, forces
C 1.198 -4.946 -0.300 -0.003 0.010 0.011
C 0.777 -3.715 0.361 -0.002 0.015 0.003
C 0.431 -2.687 0.897 0.010 -0.024 -0.035
C 0.022 -1.497 1.556 0.011 -0.048 0.025
C -0.124 -0.311 0.934 -0.061 -0.082 0.374
C -0.541 0.886 1.628 -0.749 -0.260 3.973
C -0.698 2.085 1.057 -0.099 0.081 0.395
O -0.458 2.238 -0.292 0.030 -0.111 -0.021
C -0.630 3.485 -0.816 -0.034 0.122 0.040
C -0.327 3.471 -2.281 0.021 -0.006 0.010
O -0.974 4.436 -0.170 0.025 -0.077 -0.046
H 0.557 -5.162 -1.152 -0.005 -0.003 -0.007
H 1.148 -5.788 0.387 0.001 -0.003 0.003
H 2.222 -4.859 -0.658 0.005 0.000 -0.002
H -0.178 -1.567 2.620 -0.003 0.032 -0.034
H 0.076 -0.239 -0.127 -0.016 0.070 0.006
H -0.804 0.804 3.007 0.889 0.288 -4.679
H -1.008 2.978 1.574 0.002 0.004 -0.017
H 0.701 3.147 -2.436 -0.007 0.009 0.000
H -0.474 4.464 -2.690 0.001 -0.004 0.009
H -0.976 2.756 -2.780 -0.016 -0.011 -0.011

## C=C[C@@H](Br)O/C=C/c1ccc(C(F)(F)F)cc1

27
positions, forces
C -1.502 1.762 -5.175 0.250 -0.002 -0.150
C -0.373 1.211 -4.734 3.109 0.210 -2.018
C -0.300 0.500 -3.436 0.237 -0.026 -0.106
Br -0.026 -1.433 -3.813 -0.008 0.004 0.006
O 0.757 1.006 -2.700 0.006 -0.003 0.039
C 0.808 0.730 -1.366 -0.023 -0.010 -0.001
C 0.007 -0.089 -0.677 0.016 0.014 -0.001
C 0.139 -0.301 0.768 0.002 -0.009 0.031
C 0.686 0.658 1.628 -0.008 -0.021 0.006
C 0.813 0.404 2.986 0.006 0.017 -0.018
C 0.381 -0.810 3.508 0.015 0.013 0.010
C 0.455 -1.065 4.982 -0.040 -0.026 0.004
F -0.697 -0.748 5.596 0.001 -0.003 0.004
F 0.692 -2.354 5.255 0.000 0.011 -0.010
F 1.415 -0.348 5.571 0.035 0.021 0.006
C -0.182 -1.768 2.672 -0.006 -0.005 -0.013
C -0.301 -1.510 1.315 -0.009 -0.006 -0.018
H -1.541 2.270 -6.126 -0.015 0.008 0.007
H -2.416 1.708 -4.599 0.013 -0.027 0.036
H 0.732 1.263 -5.415 -3.559 -0.182 2.219
H -1.235 0.538 -2.880 -0.019 0.021 -0.030
H 1.626 1.269 -0.912 -0.002 0.003 -0.007
H -0.738 -0.685 -1.184 -0.004 -0.006 -0.004
H 0.993 1.618 1.239 0.007 0.010 0.001
H 1.237 1.152 3.640 -0.003 -0.005 -0.003
H -0.517 -2.710 3.079 -0.005 -0.005 0.002
H -0.731 -2.259 0.663 0.003 0.003 0.007

## CC(=O)OCCCC1CCC1

27
positions, forces
C -1.461 -3.193 -2.958 0.015 0.017 -0.023
C -0.143 -2.502 -2.765 -0.058 0.014 0.012
O 0.911 -2.864 -3.219 0.035 -0.010 -0.007
O -0.286 -1.402 -2.005 0.002 -0.012 -0.010
C 0.927 -0.667 -1.760 -0.014 0.023 0.001
C 0.573 0.513 -0.887 0.008 -0.001 -0.010
C 0.039 0.116 0.483 -0.016 0.001 0.006
C -0.253 1.320 1.349 0.004 0.055 0.034
C 0.930 2.179 1.857 0.063 -0.018 0.032
C 0.165 2.363 3.185 1.283 -0.099 2.011
C -0.662 1.110 2.824 0.013 -0.010 0.051
H -2.165 -2.512 -3.433 0.008 -0.008 0.003
H -1.319 -4.074 -3.573 0.002 -0.004 -0.006
H -1.872 -3.472 -1.992 -0.009 -0.006 0.023
H 1.644 -1.328 -1.274 0.011 -0.016 0.011
H 1.348 -0.358 -2.715 -0.001 -0.001 -0.001
H -0.163 1.133 -1.406 0.003 -0.003 0.003
H 1.473 1.120 -0.769 0.006 0.002 0.001
H 0.776 -0.516 0.990 -0.004 0.000 -0.001
H -0.865 -0.485 0.363 0.012 0.006 0.005
H -0.984 1.968 0.857 0.000 -0.011 -0.003
H 1.816 1.556 1.998 -0.013 0.005 -0.011
H 1.207 3.069 1.294 -0.001 0.008 0.009
H 0.793 2.348 4.202 -1.407 0.072 -2.238
H -0.451 3.261 3.160 0.050 0.001 0.096
H -1.723 1.104 3.065 0.004 0.003 0.013
H -0.201 0.206 3.222 0.004 -0.011 -0.003

## COC(=O)[C@@H]1C[C@H]1/C=C/N(C)C

27
positions, forces
C -0.169 4.858 -0.335 -3.428 1.614 -0.329
O -0.493 3.604 0.275 -0.201 0.318 -0.119
C 0.568 2.810 0.503 0.026 -0.037 0.013
O 1.701 3.119 0.220 0.033 0.038 -0.020
C 0.166 1.533 1.119 -0.026 0.013 -0.012
C 1.177 0.847 2.003 0.014 -0.010 0.012
C 0.910 0.290 0.645 0.025 0.004 0.001
C 0.155 -0.964 0.482 -0.017 -0.044 -0.026
C 0.370 -1.799 -0.547 -0.001 0.030 0.039
N -0.210 -3.042 -0.753 -0.015 -0.007 0.013
C -1.282 -3.402 0.146 0.010 0.011 -0.014
C -0.482 -3.359 -2.141 -0.045 0.012 -0.016
H 0.314 4.698 -1.296 -0.266 0.096 -0.088
H -1.398 5.527 -0.497 4.087 -2.192 0.521
H 0.498 5.428 0.306 -0.248 0.150 0.030
H -0.883 1.422 1.346 0.010 0.010 0.002
H 0.788 0.306 2.852 0.002 0.010 -0.010
H 2.107 1.376 2.154 -0.005 -0.003 -0.003
H 1.672 0.494 -0.097 -0.010 -0.003 0.004
H -0.576 -1.200 1.245 0.001 0.006 -0.003
H 1.097 -1.531 -1.305 0.010 0.006 -0.010
H -0.920 -3.396 1.173 0.001 0.008 0.009
H -2.136 -2.714 0.074 0.006 -0.008 -0.001
H -1.620 -4.407 -0.093 -0.005 -0.009 -0.003
H -1.342 -2.802 -2.538 0.029 -0.015 0.014
H -0.687 -4.424 -2.237 0.003 -0.005 0.002
H 0.390 -3.121 -2.746 0.013 0.007 -0.006

## C=C[C@@H](OC/C=C/[C@H]1CO1)[C@H]1CO1

27
positions, forces
C 0.082 -2.593 -2.565 -0.025 0.015 0.009
C -0.559 -1.922 -1.611 0.026 -0.008 -0.004
C 0.014 -1.660 -0.254 0.019 -0.010 -0.009
O -0.082 -0.265 -0.035 0.000 0.001 -0.006
C 0.538 0.164 1.160 -0.018 -0.012 0.008
C 0.539 1.655 1.217 0.030 0.006 0.038
C 0.069 2.453 0.261 -0.043 0.005 -0.113
C 0.110 3.920 0.364 -1.327 -1.442 -3.029
C 0.150 4.761 -0.834 -0.025 0.000 -0.045
O -1.060 4.617 -0.095 -0.043 0.056 -0.045
C -0.738 -2.440 0.795 0.007 -0.002 -0.010
C -0.354 -3.812 1.107 -0.025 -0.027 0.008
O -0.022 -2.744 1.998 0.000 -0.002 0.003
H -0.374 -2.775 -3.527 0.002 -0.006 0.007
H 1.083 -2.973 -2.408 0.015 -0.001 0.003
H -1.555 -1.532 -1.783 -0.019 0.004 -0.008
H 1.065 -1.979 -0.218 -0.018 0.009 -0.001
H 0.020 -0.239 2.036 0.005 0.003 -0.001
H 1.567 -0.215 1.204 0.006 -0.002 0.002
H 0.963 2.084 2.119 0.001 -0.011 -0.006
H -0.367 2.034 -0.636 0.000 -0.017 0.006
H 0.494 4.292 1.207 1.429 1.432 3.176
H 0.608 5.741 -0.783 -0.012 -0.023 0.005
H 0.150 4.284 -1.807 0.000 0.006 0.012
H -1.766 -2.133 0.953 -0.004 0.000 0.003
H 0.489 -4.251 0.587 0.004 0.005 0.000
H -1.099 -4.505 1.477 0.016 0.022 -0.002

## CO[C@@H](F)Cc1ccc(C)cc1

25
positions, forces
C -3.107 -0.633 -1.951 -2.418 -2.520 0.290
O -1.900 -1.221 -1.487 -0.536 0.085 -0.268
C -1.949 -1.585 -0.167 -0.043 -0.114 0.196
F -2.792 -2.684 -0.019 0.093 0.036 -0.002
C -0.564 -1.971 0.300 0.011 -0.009 -0.047
C 0.345 -0.778 0.414 -0.019 0.010 0.021
C 0.524 -0.140 1.639 0.005 0.012 0.005
C 1.327 0.991 1.744 -0.001 -0.011 -0.004
C 1.976 1.514 0.629 0.006 0.015 0.008
C 2.868 2.719 0.743 -0.005 -0.032 0.020
C 1.795 0.872 -0.597 -0.021 -0.011 0.021
C 0.991 -0.255 -0.705 0.025 0.022 -0.013
H -4.181 -1.551 -1.869 3.331 2.939 -0.289
H -2.940 -0.356 -2.987 -0.189 -0.235 0.005
H -3.344 0.260 -1.369 -0.221 -0.220 0.084
H -2.388 -0.792 0.447 -0.009 0.021 0.002
H -0.667 -2.463 1.265 -0.008 -0.004 0.014
H -0.173 -2.699 -0.412 -0.007 0.004 0.011
H 0.034 -0.532 2.521 -0.003 -0.001 0.004
H 1.452 1.472 2.707 -0.003 -0.005 -0.006
H 2.622 3.303 1.628 0.005 0.004 -0.002
H 2.771 3.362 -0.129 -0.002 0.016 -0.019
H 3.914 2.422 0.820 0.000 0.000 0.000
H 2.287 1.263 -1.478 0.011 0.006 -0.020
H 0.852 -0.729 -1.667 0.000 -0.009 -0.011